# Geometry, computed (gas phase, Å, at the energy minimum)

29
C9H18N2
H 0.631 0.579 3.340
H -0.897 -1.236 -3.111
C 0.246 0.852 2.365
H 0.915 -0.938 1.448
H 1.870 0.760 -0.153
N -0.768 1.919 2.329
H -0.895 2.305 3.258
C 1.088 -1.626 -1.299
H 1.793 -0.928 -1.751
N 0.800 2.425 0.467
H -1.789 0.021 -2.251
H -1.161 0.696 -0.053
C -1.251 -2.048 -0.569
C 0.029 -0.297 1.413
C 0.607 2.196 1.864
C -0.804 -0.430 -2.382
H 0.870 1.511 -1.381
H 1.529 -2.005 -0.377
C -0.197 0.177 -0.024
H 0.051 3.010 0.124
H -0.871 -2.578 0.304
H 1.202 2.829 2.511
C 0.890 1.208 -0.336
C -0.275 -0.976 -1.054
H -0.815 -0.888 1.772
H -0.141 0.322 -2.809
H 0.976 -2.470 -1.982
H -1.417 -2.784 -1.356
H -2.216 -1.609 -0.307
SMILES: CC(C)(C)[C@@H]1CN[C@H]2N[C@H]2C1